Conformers, computed (gas phase, atoms numbered as in the SMILES, hydrogens last, ±0.1 kcal/mol)

C#C[C@H](CO[C@@]1(CN)C[C@H](S)CCS1)[Si](C)(C)C

conformer: shape | energy above the lowest (kcal/mol)
1: C2-C3-C4-O5 66°; C3-C4-O5-C6 -165°; C4-O5-C6-C7 64°; O5-C6-C7-N8 49°; C6-C7-N8-H25 -51°; O5 on C6 axial; C7 on C6 equatorial; S11 on C10 equatorial | 0.00
2: C2-C3-C4-O5 63°; C3-C4-O5-C6 -170°; C4-O5-C6-C7 -65°; O5-C6-C7-N8 -52°; C6-C7-N8-H25 -69°; O5 on C6 axial; C7 on C6 equatorial; S11 on C10 equatorial | 2.29
3: C2-C3-C4-O5 64°; C3-C4-O5-C6 168°; C4-O5-C6-C7 47°; O5-C6-C7-N8 51°; C6-C7-N8-H25 69°; O5 on C6 axial; C7 on C6 equatorial; S11 on C10 equatorial | 3.14
4: C2-C3-C4-O5 176°; C3-C4-O5-C6 176°; C4-O5-C6-C7 54°; O5-C6-C7-N8 50°; C6-C7-N8-H25 -47° | 5.12
5: C2-C3-C4-O5 172°; C3-C4-O5-C6 163°; C4-O5-C6-C7 54°; O5-C6-C7-N8 63°; C6-C7-N8-H25 70°; O5 on C6 equatorial; C7 on C6 axial; S11 on C10 axial | 6.00

C#C[C@H](CO[C@@]1(CN)C[C@@H](S)CCS1)[Si](C)(C)C

1: C2-C3-C4-O5 65°; C3-C4-O5-C6 -162°; C4-O5-C6-C7 68°; O5-C6-C7-N8 61°; C6-C7-N8-H25 -180°; O5 on C6 equatorial; C7 on C6 axial; S11 on C10 equatorial | 0.00
2: C2-C3-C4-O5 175°; C3-C4-O5-C6 -177°; C4-O5-C6-C7 -63°; O5-C6-C7-N8 -51°; C6-C7-N8-H25 -60°; O5 on C6 equatorial; C7 on C6 axial; S11 on C10 equatorial | 1.75
3: C2-C3-C4-O5 -67°; C3-C4-O5-C6 -173°; C4-O5-C6-C7 -171°; O5-C6-C7-N8 60°; C6-C7-N8-H25 -52° | 2.79
4: C2-C3-C4-O5 68°; C3-C4-O5-C6 169°; C4-O5-C6-C7 54°; O5-C6-C7-N8 168°; C6-C7-N8-H25 -171° | 3.12
5: C2-C3-C4-O5 67°; C3-C4-O5-C6 105°; C4-O5-C6-C7 -178°; O5-C6-C7-N8 -59°; C6-C7-N8-H25 -62° | 4.05

C#C[C@H](Cc1cnnc(CN)n1)[C@@H](Cl)c1ncco1

1: C2-C3-C4-C5 -55°; C3-C4-C5-C6 100°; N8-C9-C10-N11 -137°; C9-C10-N11-H27 63°; C2-C3-C13-Cl14 -174° | 0.00
2: C2-C3-C4-C5 159°; C3-C4-C5-C6 145°; N8-C9-C10-N11 -40°; C9-C10-N11-H27 50°; C2-C3-C13-Cl14 62° | 0.31
3: C2-C3-C4-C5 164°; C3-C4-C5-C6 141°; N8-C9-C10-N11 -23°; C9-C10-N11-H27 55°; C2-C3-C13-Cl14 67° | 0.73
4: C2-C3-C4-C5 62°; C3-C4-C5-C6 -117°; N8-C9-C10-N11 -137°; C9-C10-N11-H27 -53°; C2-C3-C13-Cl14 177° | 0.79
5: C2-C3-C4-C5 57°; C3-C4-C5-C6 68°; N8-C9-C10-N11 122°; C9-C10-N11-H27 54°; C2-C3-C13-Cl14 177° | 1.66